Vibrations of C[Si](C)(C)[C@@H]1C[C@H]1OC(F)(F)F, C7H13F3OSi, computed (isolated molecules, harmonic):

Vibrational wavenumbers, cm⁻¹: 15, 30, 52, 98, 126, 145, 159, 164, 167, 185, 205, 211, 283, 309, 324, 391, 442, 476, 599, 603, 638, 672, 676, 697, 703, 709, 760, 768, 825, 861, 863, 870, 877, 927, 962, 1033, 1069, 1080, 1125, 1180, 1198, 1234, 1268, 1286, 1291, 1293, 1298, 1313, 1422, 1458, 1459, 1460, 1470, 1472, 1477, 1496, 3028, 3028, 3028, 3109, 3110, 3111, 3112, 3113, 3113, 3146, 3151, 3184, 3240
Zero-point energy: 121.0 kcal/mol
Entropy at 298.15 K (vibrations below 60 cm^-1 counted as 60): 508.7 J/(mol K)
Rotational constants (GHz): 1.471, 0.436, 0.407